**Calculated deprotonation enthalpies of O=CC=COCS (isolated molecules, 298.15 K, ±0.4 kcal/mol)**

ion formed    atom  deprotonation enthalpy (kcal/mol)
O=CC=COC[S-]  S     331.5